**Computed conformers of ClC/C=C/[C@H]1CO1 (gas phase, atoms numbered as in the SMILES, hydrogens last, machine-learned potential, ±0.004 eV)**

conformer: shape | relative energy (eV)
1: Cl1-C2-C3-C4 117°; C3-C4-C5-C6 152° | 0.000
2: Cl1-C2-C3-C4 -116°; C3-C4-C5-C6 -68° | 0.020
3: Cl1-C2-C3-C4 117°; C3-C4-C5-C6 -71° | 0.032
4: Cl1-C2-C3-C4 -1°; C3-C4-C5-C6 -71° | 0.033
5: Cl1-C2-C3-C4 -117°; C3-C4-C5-C6 79° | 0.136